Reaction enthalpies from bond strengths (calculated, gas phase, 298.15 K, bond dissociation enthalpies in kJ/mol, from a machine-learned potential, ±2 kJ/mol)

CSC1CCN(N)C1 + CCl -> C + CSC1CC(Cl)N(N)C1
Broken: H-C in CSC1CCN(N)C1 386.0, C-Cl in CCl 349.7
Formed: H-C in C 438.0, C-Cl in CSC1CC(Cl)N(N)C1 347.7
ΔH = 735.7 - 785.7 = -50.0 kJ/mol

CSC1CCN(OC(C)=O)C1 + CCl -> CON1CCC(SC)C1 + CC(=O)Cl
Broken: O-C in CSC1CCN(OC(C)=O)C1 274.1, C-Cl in CCl 349.7
Formed: O-C in CON1CCC(SC)C1 222.9, C-Cl in CC(=O)Cl 352.4
ΔH = 623.8 - 575.3 = 48.5 kJ/mol